Isomers, calculated (gas phase, 298.15 K)

C11H13F3O2S (±0.3 kcal/mol)

| isomer | relative enthalpy (kcal/mol) |
| --- | --- |
| CS[C@H](O)[C@H](O)Cc1ccc(C(F)(F)F)cc1 | 0.1 |
| CS[C@H](O)[C@@H](O)Cc1ccc(C(F)(F)F)cc1 | 0.0 |

C8H8S (±0.4 kcal/mol)

| isomer | relative enthalpy (kcal/mol) |
| --- | --- |
| C=C/C=C/c1cccs1 | 13.3 |
| CC=C=Cc1cccs1 | 27.7 |
| S/C=C/c1ccccc1 | 0.0 |
| C=C=CCc1cccs1 | 32.3 |

C12H19F3OS (±0.3 kcal/mol)

| isomer | relative enthalpy (kcal/mol) |
| --- | --- |
| FC(F)(F)O[C@H]1CC[C@@H]2CCCCC[C@@H]2SC1 | 1.4 |
| FC(F)(F)O[C@H]1CC[C@@H]2CCCCC[C@H]2SC1 | 1.1 |
| FC(F)(F)O[C@H]1CC[C@H]2CCCCC[C@@H]2SC1 | 0.0 |
| FC(F)(F)O[C@H]1CC[C@H]2CCCCC[C@H]2SC1 | 0.2 |

C5H10F2S (±0.4 kcal/mol)

| isomer | relative enthalpy (kcal/mol) |
| --- | --- |
| CCCSCC(F)F | 0.7 |
| CSCCCC(F)F | 0.0 |

C4H9NO2 (±0.17 kcal/mol)

| isomer | relative enthalpy (kcal/mol) |
| --- | --- |
| CO[C@H]1C[C@@H]1NO | 0.0 |
| CO[C@H]1C[C@H]1NO | 1.0 |

C9H13NO (±0.5 kcal/mol)

| isomer | relative enthalpy (kcal/mol) |
| --- | --- |
| C=C(C)c1cc(C(C)C)on1 | 47.8 |
| C=C/C=C/N[C@H](C=C)C(C)=O | 52.5 |
| N[C@H]1CC[C@H](c2ccco2)C1 | 27.3 |
| CC(C)(C)c1cccc(O)n1 | 0.0 |

C7H8FNO (±0.2 kcal/mol)

| isomer | relative enthalpy (kcal/mol) |
| --- | --- |
| C=C[C@H](CC#N)O/C=C/F | 1.0 |
| C=C[C@H](CC#N)O/C=C\F | 0.0 |

C16H24N4O3S (±0.3 kcal/mol)

| isomer | relative enthalpy (kcal/mol) |
| --- | --- |
| CO[C@]1(NC[C@@]23CCCO[C@H]2OCCC3)Cc2nncnc2CS1 | 3.4 |
| CO[C@]1(NC[C@@]23CCCO[C@@H]2OCCC3)Cc2nncnc2CS1 | 0.0 |